Geometry and vibrations of CS(=O)(=O)c1cscc1CO, C6H8O3S2 (computed, isolated molecules, Å, at the energy minimum)

Vibrational wavenumbers, cm⁻¹: 72, 111, 130, 174, 182, 235, 250, 264, 314, 337, 396, 432, 467, 517, 554, 568, 618, 682, 730, 756, 795, 835, 875, 890, 978, 980, 988, 1047, 1089, 1171, 1186, 1194, 1248, 1354, 1362, 1392, 1424, 1441, 1454, 1459, 1477, 1498, 1561, 3043, 3056, 3105, 3164, 3176, 3241, 3256, 3772
Zero-point energy: 366.6 kJ/mol
Entropy at 298.15 K (vibrations below 60 cm^-1 counted as 60): 427.8 J/(mol K)
Rotational constants (GHz): 1.243, 0.764, 0.539

19
CS(=O)(=O)c1cscc1CO C6H8O3S2
C -0.8201 -2.1705 0.4330
S 0.1263 -1.4140 -0.8500
O 1.1655 -2.3212 -1.2322
O -0.7949 -0.9211 -1.8416
C 0.8728 -0.0410 -0.0590
C 2.1288 -0.1662 0.4705
S 2.6257 1.2757 1.2212
C 1.1499 2.0550 0.8361
C 0.2896 1.2524 0.1413
C -1.0369 1.7316 -0.3853
O -2.1117 0.8562 -0.0998
H -1.5190 -1.4378 0.8284
H -1.3446 -3.0034 -0.0311
H -0.1385 -2.5255 1.2004
H 2.7616 -1.0368 0.4306
H 0.9856 3.0784 1.1312
H -0.9564 1.8924 -1.4623
H -1.2659 2.6883 0.0808
H -2.1178 0.2076 -0.8119